# Calculated torsional energies (gas phase, the rest relaxed at each angle, atoms numbered as in the SMILES, hydrogens last, ±0.4 kJ/mol)

## C/C=C/C(=O)OC

C2-C3-C4-O5 angle (degrees)	torsional energy (kJ/mol)
0	0.0
15	1.3
30	5.1
45	10.9
60	17.9
75	24.1
90	27.0
105	24.0
120	17.5
135	11.1
150	6.3
165	3.5
180	2.5
195	3.5
210	6.3
225	11.1
240	17.5
255	24.0
270	27.0
285	24.1
300	17.9
315	10.9
330	5.1
345	1.3

## FC(F)(F)[C@@H]1C=COC1

F1-C2-C5-C6 angle (degrees)	torsional energy (kJ/mol)
0	20.9
15	16.4
30	9.1
45	2.5
60	0.0
75	2.9
90	9.5
105	19.0
120	21.0
135	16.8
150	9.3
165	2.5
180	0.0
195	2.9
210	9.6
225	19.1
240	20.9
255	16.4
270	8.8
285	2.3
300	0.0
315	3.1
330	9.9
345	19.3

## C[C@@H](O)[SiH3]

C1-C2-O3-H9 angle (degrees)	torsional energy (kJ/mol)
0	4.6
15	4.6
30	3.5
45	2.1
60	1.4
75	2.1
90	4.0
105	6.3
120	7.7
135	6.8
150	4.4
165	2.1
180	1.0
195	1.4
210	2.8
225	4.3
240	4.9
255	4.2
270	2.5
285	1.0
300	0.0
315	0.3
330	1.6
345	3.4